# Torsional profiles (computed, isolated molecules, the rest relaxed at each angle, atoms numbered as in the SMILES, hydrogens last, ±0.1 kcal/mol)

## C/N=C/[Si](C)(C)C

N2-C3-Si4-C5 angle (degrees): energy (kcal/mol)
0: 0.0
15: 0.1
30: 0.2
45: 0.3
60: 0.3
75: 0.3
90: 0.2
105: 0.1
120: 0.0
135: 0.0
150: 0.2
165: 0.3
180: 0.3
195: 0.3
210: 0.2
225: 0.0
240: 0.0
255: 0.1
270: 0.2
285: 0.3
300: 0.3
315: 0.3
330: 0.2
345: 0.1

## CC=C=CC(F)(F)F

C3-C4-C5-F6 angle (degrees): energy (kcal/mol)
0: 0.0
15: 0.2
30: 0.6
45: 1.1
60: 1.3
75: 1.1
90: 0.6
105: 0.2
120: 0.0
135: 0.1
150: 0.6
165: 1.1
180: 1.3
195: 1.1
210: 0.6
225: 0.1
240: 0.0
255: 0.2
270: 0.6
285: 1.1
300: 1.3
315: 1.1
330: 0.6
345: 0.2

## O=[N+]([O-])c1ccco1

O1-N2-C4-C5 angle (degrees): energy (kcal/mol)
0: 0.0
15: 0.3
30: 1.2
45: 2.7
60: 4.5
75: 6.3
90: 7.1
105: 6.2
120: 4.3
135: 2.6
150: 1.2
165: 0.3
180: 0.0
195: 0.3
210: 1.2
225: 2.6
240: 4.3
255: 6.2
270: 7.1
285: 6.3
300: 4.5
315: 2.7
330: 1.2
345: 0.3